# Computed reaction enthalpies from bond strengths (gas phase, 298.15 K, bond dissociation enthalpies in kJ/mol, machine-learned potential, ±2 kJ/mol)

CC(=O)CC#CCC1CC1 + Cl → CC(=O)CC#CCCl + C1CC1; broken C-C in CC(=O)CC#CCC1CC1 366.0, Cl-H in Cl 431.1; formed C-Cl in CC(=O)CC#CCCl 292.9, C-H in C1CC1 454.7; ΔH 797.1 - 747.6 = 49.5 kJ/mol